Reaction thermochemistry (computed, isolated molecules, 298.15 K, from a machine-learned potential, ±0.017 eV)

reaction: type, reaction enthalpy (eV)
- CC(=S)Cl + C ⇌ CC + S=CCl: exchange of groups with methane, 0.383